Tautomers (calculated, isolated molecules, 298.15 K, machine-learned potential, ±0.014 eV)

tautomer A	tautomer B	ΔH (A to B) (eV)	ΔG (A to B) (eV)	B at equilibrium (%)
C=CC(O)C(=C)O	C=CC(O)C(C)=O	-0.578	-0.584	>99
C=C(O)C(=O)CC	C=CC(O)C(C)=O	0.352	0.338	<1
CC=C(O)C(C)=O	C=CC(O)C(C)=O	0.482	0.493	<1
CCC(=O)C(C)=O	C=CC(O)C(C)=O	0.548	0.587	<1
CN(C=CO)C(O)=CC(F)(F)F	CN(CC=O)C(=O)CC(F)(F)F	-1.078	-1.096	>99
CN(CC=O)C(O)=CC(F)(F)F	CN(CC=O)C(=O)CC(F)(F)F	-0.872	-0.876	>99
CN(C=CO)C(=O)CC(F)(F)F	CN(CC=O)C(=O)CC(F)(F)F	-0.195	-0.231	>99